**Bonds broken and formed (computed, gas phase, 298.15 K, bond dissociation enthalpies in kJ/mol, ±2 kJ/mol)**

CC(=O)CC(O)C(C)C + hydrogen chloride, Cl -> CC(C)Cl + CC(=O)CCO
Broken: C-C in CC(=O)CC(O)C(C)C 352.2, Cl-H in hydrogen chloride, Cl 431.1
Formed: C-Cl in CC(C)Cl 356.8, C-H in CC(=O)CCO 396.0
ΔH = 783.3 - 752.8 = 30.5 kJ/mol

CC(=O)CC(O)F + water, O -> CC(=O)C(O)C(O)F + hydrogen, [H][H]
Broken: C-H in CC(=O)CC(O)F 401.7, O-H in water, O 496.4
Formed: C-O in CC(=O)C(O)C(O)F 385.2, H-H in hydrogen, [H][H] 435.4
ΔH = 898.1 - 820.6 = 77.5 kJ/mol